# Tautomers (computed, isolated molecules, 298.15 K, ±0.5 kcal/mol)

| tautomer A | tautomer B | ΔH (A to B) (kcal/mol) | ΔG (A to B) (kcal/mol) |
| --- | --- | --- | --- |
| C#CNC(NC(=C)O)=C(O)O | C#CNC(NC(C)=O)C(=O)O | -50.5 | -49.5 |
| C#CNC(NC(C)=O)=C(O)O | C#CNC(NC(C)=O)C(=O)O | -21.6 | -21.4 |
| C#CNC(NC(=C)O)C(=O)O | C#CNC(NC(C)=O)C(=O)O | -29.1 | -29.5 |
| C#CNC(N=C(C)O)C(=O)O | C#CNC(NC(C)=O)C(=O)O | -15.5 | -15.4 |
| CC(C)CC=N | CC(C)C=CN | 2.1 | 2.1 |